Reaction energies (computed, isolated molecules, 298.15 K, ±0.03 eV)

reaction: reaction enthalpy (eV)
c1ccc(CCCCCCC2CC2)cc1 + ClCl = Clc1ccc(CCCCCCC2CC2)cc1 + Cl: -1.268
c1ccc(CCCCCCC2CC2)cc1 + [H][H] = CCCCCCCCCc1ccccc1: -1.534
c1ccc(CCCCCCC2CC2)cc1 + O[N+](=O)[O-] = O=[N+]([O-])c1cccc(CCCCCCC2CC2)c1 + O: -1.328
c1ccc(CCCCCCC2CC2)cc1 + ClCl = ClC(CCCCCc1ccccc1)C1CC1 + Cl: -1.386
BrCCCCBr + ClCl = ClC(Br)CCCBr + Cl: -1.142
BrCCCCBr + ClCl = ClC(CBr)CCBr + Cl: -1.304
BrCCCCBr + N = NCCCCBr + Br: 0.256
BrCCCCBr + Cl = ClCCCCBr + Br: 0.096
BrCCCCC1CC1 + ClCl = ClC(CCCBr)C1CC1 + Cl: -1.373
BrCCCCC1CC1 + C = CC1CC1 + CCCCBr: 0.127
BrCCCCC1CC1 + N = NCCCCC1CC1 + Br: 0.265
BrCCCCC1CC1 + ClCl = ClC1CC1CCCCBr + Cl: -1.240
BrCCCCCc1ccccc1 + ClCl = ClC(CCCCBr)c1ccccc1 + Cl: -1.300
BrCCCCCc1ccccc1 + Cl = ClCCCCCc1ccccc1 + Br: 0.104
BrCCCCCc1ccccc1 + O[N+](=O)[O-] = O=[N+]([O-])c1ccccc1CCCCCBr + O: -1.245
BrCCCCCc1ccccc1 + N = NCCCCCc1ccccc1 + Br: 0.273
C#CCCCCC(C)(C)C + C = C#CCCC + CCC(C)(C)C: 0.124
C#CCCCCC(C)(C)C + ClCl = C#CCCCC(Cl)C(C)(C)C + Cl: -1.373
C#CCCCCC(C)(C)C + ClCl = C#CCCCCC(C)(C)CCl + Cl: -1.266
C#CCCCCC(C)(C)C + [H][H] = C=CCCCCC(C)(C)C: -1.716
C#CCCCCC(N)=O + [H][H] = C=CCCCCC(N)=O: -1.713
C#CCCCCC(N)=O + ClCl = C#CCCC(Cl)CC(N)=O + Cl: -1.345
C#CCCCCC(N)=O + C = C#CCC + CCCC(N)=O: 0.143
C#CCCCCC(N)=O + C = C#CCCCC + CC(N)=O: 0.144
C#CCCCCCC + ClCl = C#CCCCC(Cl)CC + Cl: -1.435
C#CCCCCCC + [H][H] = C=CCCCCCC: -1.732
C#CCCCCCC + ClCl = C#CCCCCCCCl + Cl: -1.270
C#CCCCCCC + C = C#CCCCC + CCC: 0.106
C#CCCCCP(C)(C)=O + [H][H] = C=CCCCCP(C)(C)=O: -1.721
C#CCCCCP(C)(C)=O + ClCl = C#CCCCCP(C)(=O)CCl + Cl: -1.081
C#CCCCCP(C)(C)=O + C = C#CCC + CCCP(C)(C)=O: 0.139
C#CCCCCP(C)(C)=O + ClCl = C#CCC(Cl)CCP(C)(C)=O + Cl: -1.355
C(CCC1CC1)CC1CC1 + [H][H] = CCCCCCCC1CC1: -1.541
C(CCC1CC1)CC1CC1 + ClCl = ClC(CCC1CC1)CC1CC1 + Cl: -1.411
C(CCC1CC1)CC1CC1 + C = CCC1CC1 + CCCC1CC1: 0.121
C(CCC1CC1)CC1CC1 + C = CC1CC1 + CCCCC1CC1: 0.130
C=CCCCCC(=O)OO + [H][H] = CCCCCCC(=O)OO: -1.284
C=CCCCCC(=O)OO + BrBr = O=C(CCCCC(Br)CBr)OO: -1.280
C=CCCCCC(=O)OO + CSC = C=CCCCCC(=O)O + CS(C)=O: -2.061
C=CCCCCC(=O)OO + O = CC(O)CCCCC(=O)OO: -0.526
C=CCCCCCN + [H][H] = CCCCCCCN: -1.310
C=CCCCCCN + BrBr = NCCCCCC(Br)CBr: -1.340
C=CCCCCCN + C = C=CCCCC + CCN: 0.106
C=CCCCCCN + Br = NCCCCCCCBr: -0.726
C=CCCCCP(=O)(O)O + BrBr = O=P(O)(O)CCCCC(Br)CBr: -1.221
C=CCCCCP(=O)(O)O + Cl = CC(Cl)CCCCP(=O)(O)O: -0.778
C=CCCCCP(=O)(O)O + C=CC=C = O=P(O)(O)CCCCC1CC=CCC1: -1.713
C=CCCCCP(=O)(O)O + ClCl = C=CCCCC(Cl)P(=O)(O)O + Cl: -1.102